# Enthalpies of isomers (calculated, gas phase, 298.15 K)

## C12H22N2S (±0.011 eV)

isomer                                     ΔH relative to the lowest isomer listed (eV)
C1C[C@@H]2CSCCN[C@@H]2[C@@H]2CC[C@@H]2CN1  0.497
C1C[C@@H]2CSCCN[C@H]2[C@@H]2CC[C@@H]2CN1   0.172
C1C[C@@H]2CSCCN[C@H]2[C@@H]2CC[C@H]2CN1    0.086
C1C[C@@H]2CSCCN[C@@H]2[C@H]2CC[C@@H]2CN1   0.000

## C20H32O3 (±0.014 eV)

isomer                                                              ΔH relative to the lowest isomer listed (eV)
CCOC(=O)[C@@H]1O[C@@H](C)C[C@@H]1/C=C\[C@H]1CCC[C@H]2CCCC[C@@H]21   0.228
CCOC(=O)[C@@H]1O[C@@H](C)C[C@H]1/C=C/[C@H]1CCC[C@H]2CCCC[C@H]21     0.223
CCOC(=O)[C@@H]1O[C@@H](C)C[C@@H]1/C=C\[C@@H]1CCC[C@H]2CCCC[C@@H]21  0.020
CCOC(=O)[C@@H]1O[C@@H](C)C[C@H]1/C=C/[C@@H]1CCC[C@H]2CCCC[C@@H]21   0.000

## C11H13N5O3 (±0.04 eV)

isomer                                          ΔH relative to the lowest isomer listed (eV)
O=C(Nc1cnnnc1[N+](=O)[O-])[C@@]12CCC[C@@H]1CC2  4.071
CC(C)(C)/C(=N/O)c1nc(C#CC(N)=O)nn1C=O           2.162
CNc1ccnc(/N=C/c2ocnc2N(O)CO)c1                  1.508
O=C(O)c1cc(NO)c(NC2CCC2)c2nn[nH]c12             1.382
Cc1oc(/N=C/c2nnoc2N)c(CC(N)=O)c1C               0.226
O=C(CNc1ncno1)O[C@@H]1CCc2cc[nH]c2N1            0.000

## C14H22BClN2O2S (±0.013 eV)

isomer                                        ΔH relative to the lowest isomer listed (eV)
CCSCN(c1ccc(N)c(B(O)O)c1Cl)[C@@H]1C[C@H]1CC   0.433
CCSCN(c1ccc(N)c(B(O)O)c1Cl)[C@@H]1C[C@@H]1CC  0.000

## C3H8O4S2 (±0.018 eV)

isomer                  ΔH relative to the lowest isomer listed (eV)
C[S@@](=O)COS(C)(=O)=O  0.457
CS(=O)(=O)CS(C)(=O)=O   0.000

## C8H15N3O (±0.01 eV)

isomer                      ΔH relative to the lowest isomer listed (eV)
C=C[C@@H](N/C=C/CN)NC(C)=O  0.022
C=C[C@@H](N/C=C\CN)NC(C)=O  0.000

## C13H16O4 (±0.012 eV)

isomer                                  ΔH relative to the lowest isomer listed (eV)
COc1ccc(C[C@@H](OC(C)=O)[C@@H]2CO2)cc1  0.017
COc1ccc(C[C@@H](OC(C)=O)[C@H]2CO2)cc1   0.000

## C3H6BrNOS (±0.007 eV)

isomer                       ΔH relative to the lowest isomer listed (eV)
C[S@@](=O)[C@H]1N[C@H]1Br    0.200
C[S@@](=O)[C@@H]1N[C@@H]1Br  0.121
C[S@@](=O)[C@H]1N[C@@H]1Br   0.035
C[S@@](=O)[C@@H]1N[C@H]1Br   0.000